**Reaction thermochemistry, computed (gas phase, 298.15 K, ±3 kJ/mol)**

{"reaction": "C=CC(OC(C)=O)SC + chlorine (ClCl) ⇌ C=CC(OC(C)=O)SCCl + hydrogen chloride (Cl)", "reaction_enthalpy_kj_per_mol": -115}
{"reaction": "C=CC(OC(C)=O)SC + bromine (BrBr) ⇌ CSC(OC(C)=O)C(Br)CBr", "reaction_enthalpy_kj_per_mol": -120}
{"reaction": "C=CC(OC(C)=O)SC + chlorine (ClCl) ⇌ C=CC(OC(=O)CCl)SC + hydrogen chloride (Cl)", "reaction_enthalpy_kj_per_mol": -99}
{"reaction": "C=CC(OC(C)=O)SC + methane (C) ⇌ ethylene (C=C) + CSC(C)OC(C)=O", "reaction_enthalpy_kj_per_mol": 15}
{"reaction": "C=CC(OC(C)=O)SC + hydrogen chloride (Cl) ⇌ CSC(CCCl)OC(C)=O", "reaction_enthalpy_kj_per_mol": -63}
{"reaction": "C=CC(OC(C)=O)SC + hydrogen chloride (Cl) ⇌ CSC(OC(C)=O)C(C)Cl", "reaction_enthalpy_kj_per_mol": -71}
{"reaction": "C=CC(OC(C)=O)SC + hydrogen ([H][H]) ⇌ CCC(OC(C)=O)SC", "reaction_enthalpy_kj_per_mol": -132}
{"reaction": "C=CC(OC(C)=O)SC + hydrogen bromide (Br) ⇌ CSC(OC(C)=O)C(C)Br", "reaction_enthalpy_kj_per_mol": -81}
{"reaction": "C=CC(OC)OC(C)=O + 1,3-butadiene (C=CC=C) ⇌ COC(OC(C)=O)C1CC=CCC1", "reaction_enthalpy_kj_per_mol": -177}
{"reaction": "C=CC(OC)OC(C)=O + hydrogen chloride (Cl) ⇌ COC(CCCl)OC(C)=O", "reaction_enthalpy_kj_per_mol": -72}
{"reaction": "C=CC(OC)OC(C)=O + hydrogen chloride (Cl) ⇌ COC(OC(C)=O)C(C)Cl", "reaction_enthalpy_kj_per_mol": -77}
{"reaction": "C=CC(OC)OC(C)=O + water (O) ⇌ COC(CCO)OC(C)=O", "reaction_enthalpy_kj_per_mol": -46}
{"reaction": "C=CC(OC)OC(C)=O + chlorine (ClCl) ⇌ C=CC(OCCl)OC(C)=O + hydrogen chloride (Cl)", "reaction_enthalpy_kj_per_mol": -131}
{"reaction": "C=CC(OC)OC(C)=O + water (O) ⇌ C=CC(O)OC + acetic acid (CC(=O)O)", "reaction_enthalpy_kj_per_mol": 2}
{"reaction": "C=CC(OC)OC(C)=O + methane (C) ⇌ C=CC(OC)OC=O + ethane (CC)", "reaction_enthalpy_kj_per_mol": 42}
{"reaction": "C=CC(OC)OC(C)=O + methane (C) ⇌ propene (C=CC) + COCOC(C)=O", "reaction_enthalpy_kj_per_mol": 25}
{"reaction": "C=CCOC(=O)CBr + hydrogen bromide (Br) ⇌ O=C(CBr)OCCCBr", "reaction_enthalpy_kj_per_mol": -77}
{"reaction": "C=CCOC(=O)CBr + methane (C) ⇌ propene (C=CC) + COC(=O)CBr", "reaction_enthalpy_kj_per_mol": 15}
{"reaction": "C=CCOC(=O)CBr + 1,3-butadiene (C=CC=C) ⇌ O=C(CBr)OCC1CC=CCC1", "reaction_enthalpy_kj_per_mol": -175}
{"reaction": "C=CCOC(=O)CBr + hydrogen chloride (Cl) ⇌ C=CCOC(=O)CCl + hydrogen bromide (Br)", "reaction_enthalpy_kj_per_mol": 11}
{"reaction": "C=CCOC(=O)CBr + hydrogen chloride (Cl) ⇌ O=C(CBr)OCCCCl", "reaction_enthalpy_kj_per_mol": -69}
{"reaction": "C=CCOC(=O)CBr + hydrogen chloride (Cl) ⇌ CC(Cl)COC(=O)CBr", "reaction_enthalpy_kj_per_mol": -75}
{"reaction": "C=CCOC(=O)CBr + water (O) ⇌ O=C(CBr)OCCCO", "reaction_enthalpy_kj_per_mol": -54}
{"reaction": "C=CCOC(=O)CBr + methane (C) ⇌ ethylene (C=C) + CCOC(=O)CBr", "reaction_enthalpy_kj_per_mol": 13}